**Geometry, computed (gas phase, Å, at the energy minimum)**

45
C15H28OS
C -0.229 0.539 -1.964
H 2.661 -1.258 1.284
H -2.298 -3.694 1.617
H -1.211 0.940 -0.069
C 1.226 -0.488 -0.122
C 3.004 0.864 1.050
H -1.455 0.199 3.917
H -1.231 1.572 -3.578
H 2.332 1.111 1.877
H -0.250 -0.356 -2.590
H -2.907 0.442 1.240
C -2.071 -0.924 -0.781
S -2.976 -2.928 0.753
H 1.669 -2.560 -0.542
H -2.238 1.074 -1.469
C 0.806 -1.891 -0.581
H 0.500 -1.879 -1.628
H 0.752 2.212 0.092
H -1.938 -1.554 -1.663
H 3.108 2.916 0.379
C -1.916 0.779 3.120
C 2.623 -0.502 0.495
C 2.883 1.930 -0.030
H -0.539 2.655 -2.377
H -0.570 -3.483 -0.232
H 0.513 1.846 -3.540
C -1.448 0.466 -1.023
C 1.495 1.932 -0.664
H 1.894 0.315 -1.995
H 1.458 2.695 -1.441
H 3.625 1.734 -0.810
H 4.016 0.845 1.456
H -3.150 -0.786 -0.679
C -2.461 -0.138 2.052
C -0.376 1.723 -2.919
H -1.165 1.450 2.705
H 3.348 -0.805 -0.270
C 1.134 0.560 -1.239
H 0.542 -0.170 0.667
H -2.720 1.377 3.546
H 0.061 -2.773 1.246
O -1.370 -0.915 1.575
H -3.231 -0.800 2.450
C -0.304 -2.540 0.243
C -1.596 -1.731 0.445

Structure: CCO[C@]1(S)CC[C@H]2CCCC[C@@H]2[C@H](C)CC1